Calculated reaction enthalpies from bond strengths (gas phase, 298.15 K, bond dissociation enthalpies in kJ/mol, ±3 kJ/mol):

CC(=O)NCSCCc1ccccc1 + ammonia (N) → acetamide (CC(N)=O) + NCSCCc1ccccc1
Broken: C-N in CC(=O)NCSCCc1ccccc1 405.2, N-H in ammonia (N) 448.6
Formed: C-N in acetamide (CC(N)=O) 410.2, N-H in NCSCCc1ccccc1 417.2
ΔH = 853.8 - 827.4 = 26.4 kJ/mol